Deprotonation enthalpies, calculated (gas phase, 298.15 K, ±0.5 kcal/mol)

**C=CC=CN(C)CCC(C)=O**

ion formed: atom, deprotonation enthalpy (kcal/mol)
C=CC=CN(C)C[CH-]C(C)=O: C, 353.5
C=CC=CN(C)CCC([CH2-])=O: C, 358.3

**C=CCCN(C)C=CC(=O)O**

C=CCCN(C)C=CC(=O)[O-]: O, 351.5